Distorted molecules: calculated positions (Å), relaxed positions (Å), forces (eV/Å, ±0.009) and work on the way back, half of force times distance (eV); atoms in the order of the SMILES, hydrogens last

# N#CC(=O)C(=O)[SiH3]

Positions:
N1 1.286 1.071 3.265
C2 1.046 0.971 2.146
C3 0.596 0.890 0.706
O4 0.770 1.677 -0.115
C5 -0.149 -0.496 0.310
O6 -0.380 -1.323 1.174
Si7 -0.737 -0.610 -1.499
H8 -1.307 -1.926 -1.706
H9 -1.618 0.427 -1.802
H10 0.551 -0.605 -2.355

Relaxed positions:
N1 1.299 1.050 3.216
C2 0.975 0.944 2.109
C3 0.570 0.812 0.703
O4 0.806 1.660 -0.120
C5 -0.179 -0.470 0.319
O6 -0.415 -1.289 1.178
Si7 -0.677 -0.642 -1.535
H8 -1.342 -1.945 -1.648
H9 -1.584 0.464 -1.873
H10 0.547 -0.585 -2.349

Forces:
N1 0.295 0.007 1.002
C2 -0.604 0.211 -1.752
C3 -0.899 -4.794 3.052
O4 0.803 3.490 -2.830
C5 -0.132 0.518 1.527
O6 0.383 0.632 -0.668
Si7 2.491 -1.283 -0.730
H8 -0.369 -0.324 0.145
H9 -1.006 1.285 -0.327
H10 -0.961 0.259 0.580

Work:
N1 -0.023
C2 0.051
C3 0.194
O4 -0.008
C5 0.016
O6 0.003
Si7 0.108
H8 0.014
H9 0.018
H10 0.006

Sum of the work: 0.379 eV. Energy above the relaxed shape: 0.386 eV

# O=C(Br)CB(O)O

Positions:
O1 1.865 1.287 1.331
C2 0.814 0.560 1.192
Br3 0.887 -1.104 2.310
C4 -0.325 0.752 0.400
B5 -0.316 -0.212 -0.895
O6 -0.001 -1.548 -0.846
O7 -0.807 0.238 -2.013
H8 -0.386 1.744 0.036
H9 -1.173 0.608 0.987
H10 0.343 -1.964 0.011
H11 -0.901 -0.349 -2.626

Relaxed positions:
O1 1.864 1.243 1.365
C2 0.913 0.559 1.254
Br3 0.826 -1.144 2.320
C4 -0.290 0.733 0.401
B5 -0.361 -0.245 -0.861
O6 0.002 -1.549 -0.852
O7 -0.861 0.303 -1.996
H8 -0.311 1.767 0.060
H9 -1.174 0.536 1.011
H10 0.313 -1.862 0.004
H11 -0.922 -0.339 -2.707

Forces:
O1 -5.205 -3.263 -1.005
C2 7.688 3.002 2.848
Br3 -0.345 0.317 -0.406
C4 -0.289 -0.297 -2.281
B5 0.149 -2.053 2.512
O6 0.866 -0.605 1.537
O7 0.097 6.609 3.792
H8 0.311 1.137 -0.275
H9 -1.659 -0.739 0.816
H10 -0.813 1.326 -1.748
H11 -0.801 -5.435 -5.789

Work:
O1 0.057
C2 0.467
Br3 0.002
C4 -0.003
B5 0.073
O6 -0.003
O7 0.244
H8 0.021
H9 0.037
H10 0.086
H11 0.216

Sum of the work: 1.198 eV. Energy above the relaxed shape: 1.190 eV

# C=CC[C@@H]1O[C@@H]1CC

Positions:
C1 -2.282 -1.869 -1.854
C2 -1.235 -1.358 -1.220
C3 -0.871 0.106 -1.264
C4 -0.950 0.735 0.127
O5 -0.200 1.907 0.368
C6 0.042 0.710 1.095
C7 1.380 0.087 0.881
C8 2.502 0.890 1.617
H9 -2.934 -1.261 -2.470
H10 -2.500 -2.895 -1.757
H11 -0.558 -1.973 -0.649
H12 0.205 0.272 -1.630
H13 -1.510 0.643 -1.986
H14 -2.009 0.826 0.439
H15 -0.284 0.770 2.116
H16 1.627 -0.010 -0.133
H17 1.387 -0.941 1.316
H18 2.487 1.912 1.201
H19 3.446 0.451 1.432
H20 2.358 0.948 2.671

Relaxed positions:
C1 -2.282 -1.871 -1.861
C2 -1.228 -1.336 -1.247
C3 -0.868 0.117 -1.294
C4 -0.997 0.743 0.070
O5 -0.206 1.906 0.339
C6 0.059 0.708 1.084
C7 1.409 0.081 0.897
C8 2.493 0.907 1.579
H9 -2.946 -1.265 -2.463
H10 -2.504 -2.926 -1.784
H11 -0.584 -1.972 -0.647
H12 0.153 0.250 -1.649
H13 -1.525 0.641 -1.989
H14 -2.018 0.822 0.431
H15 -0.261 0.779 2.121
H16 1.630 -0.018 -0.165
H17 1.382 -0.926 1.320
H18 2.508 1.917 1.172
H19 3.476 0.464 1.435
H20 2.309 0.979 2.651

Forces:
C1 0.060 0.568 -0.006
C2 0.395 1.030 -0.242
C3 1.650 0.364 -0.354
C4 -3.679 -0.112 -2.822
O5 0.178 0.683 -0.170
C6 2.167 -0.447 1.634
C7 0.804 -0.539 2.706
C8 -1.456 0.658 -1.538
H9 0.038 0.008 0.107
H10 -0.289 -0.987 -0.067
H11 -0.065 -0.289 0.191
H12 -1.469 -0.438 0.393
H13 0.109 -0.141 0.482
H14 0.635 -0.111 0.079
H15 0.030 -0.021 0.491
H16 0.224 0.020 -1.416
H17 -0.219 0.557 -0.320
H18 0.190 -0.371 0.303
H19 1.001 -0.409 -0.225
H20 -0.305 -0.023 0.773

Work:
C1 -0.001
C2 0.016
C3 0.010
C4 0.166
O5 0.002
C6 0.010
C7 0.035
C8 0.041
H9 0.000
H10 0.017
H11 0.001
H12 0.039
H13 -0.001
H14 -0.003
H15 0.001
H16 0.023
H17 0.004
H18 -0.003
H19 0.012
H20 -0.001

Sum of the work: 0.369 eV. Energy above the relaxed shape: 0.362 eV